**Isomers, calculated (gas phase, 298.15 K, from a machine-learned potential, ±1.3 kJ/mol)**

**C13H16N2O4S2**

isomer: ΔH relative to the lowest isomer listed (kJ/mol)
CSc1ncc(C(=O)OCNC(=O)[C@@H]2O[C@@H]3CCC[C@@H]32)s1: 0.0
CSc1ncc(C(=O)OCNC(=O)[C@@H]2O[C@H]3CCC[C@H]32)s1: 2.4
CSc1ncc(C(=O)OCNC(=O)[C@@H]2O[C@@H]3CCC[C@H]32)s1: 132.4
CSc1ncc(C(=O)OCNC(=O)[C@@H]2O[C@H]3CCC[C@@H]32)s1: 137.5

**C14H21N3S**

c1nc2c(s1)N(C[C@@H]1CC[C@H]3CCC[C@H]31)CNC2: 0.0
c1nc2c(s1)N(C[C@@H]1CC[C@@H]3CCC[C@@H]31)CNC2: 5.2
c1nc2c(s1)N(C[C@@H]1CC[C@@H]3CCC[C@H]31)CNC2: 35.4
c1nc2c(s1)N(C[C@@H]1CC[C@H]3CCC[C@@H]31)CNC2: 42.2

**C10H14N2**

C=Cc1nccc(C(C)(C)C)n1: 0.0
C=Cc1ccnc(C(C)(C)C)n1: 1.8
CC(C)c1nccc(C2CC2)n1: 28.7

**C10H9ClF3N3O2S2**

CS[C@@](C#N)(CO)c1c(C(F)(F)[C@H](O)Cl)nnc(F)c1S: 0.0
CS[C@@](C#N)(CO)c1c(C(F)(F)[C@@H](O)Cl)nnc(F)c1S: 0.5